**Proton affinities (computed, gas phase, 298.15 K, ±0.02 eV)**

**NC1CC(Cl)OC1=O**

ion formed	atom	proton affinity (eV)
[NH3+]C1CC(Cl)OC1=O	N	8.928
NC1CC(Cl)OC1=[OH+]	O	8.508

**NC1CC(F)C(=O)O1**

ion formed	atom	proton affinity (eV)
[NH3+]C1CC(F)C(=O)O1	N	8.816

**NC1CC(F)OC1=O**

ion formed	atom	proton affinity (eV)
[NH3+]C1CC(F)OC1=O	N	8.896
NC1CC(F)OC1=[OH+]	O	8.502

**NC1CC(N)C(=O)O1**

ion formed	atom	proton affinity (eV)
NC1CC([NH3+])OC1=O	N	9.302
NC1CC([NH3+])C(=O)O1	N	9.302